Conformers (computed, isolated molecules, atoms numbered as in the SMILES, hydrogens last, machine-learned potential, ±0.1 kcal/mol)

**CC[C@@H]1C[C@@H]2CCCCC[C@@]2(N)N1**

conformer: shape, ΔE (kcal/mol)
1: C1-C2-C3-C4 180°; C10-C11-N12-H33 63°, 0.00
2: C1-C2-C3-C4 -64°; C10-C11-N12-H33 78°, 0.84
3: C1-C2-C3-C4 59°; C10-C11-N12-H33 64°, 0.85

**CC[C@@H]1C[C@@H]2CCCCC[C@]2(N)N1**

1: C1-C2-C3-C4 177°; C10-C11-N12-H33 74°, 0.00
2: C1-C2-C3-C4 178°; C10-C11-N12-H33 177°, 0.30
3: C1-C2-C3-C4 54°; C10-C11-N12-H33 -58°, 0.53
4: C1-C2-C3-C4 -62°; C10-C11-N12-H33 -58°, 0.93
5: C1-C2-C3-C4 -178°; C10-C11-N12-H33 -173°, 1.03